**Conformers of O=C(Cc1ccncc1)NCF, computed (gas phase, atoms numbered as in the SMILES, hydrogens last, from a machine-learned potential, ±0.4 kJ/mol)**

{"conformer": "1", "shape": "O1-C2-C3-C4 -175°; C2-C3-C4-C5 -94°; O1-C2-N10-C11 8°; C2-N10-C11-F12 89°", "delta_e_kj_per_mol": 0.0}
{"conformer": "2", "shape": "O1-C2-C3-C4 96°; C2-C3-C4-C5 127°; O1-C2-N10-C11 -166°; C2-N10-C11-F12 81°", "delta_e_kj_per_mol": 11.0}
{"conformer": "3", "shape": "O1-C2-C3-C4 8°; C2-C3-C4-C5 96°; O1-C2-N10-C11 -168°; C2-N10-C11-F12 74°", "delta_e_kj_per_mol": 11.2}
{"conformer": "4", "shape": "O1-C2-C3-C4 78°; C2-C3-C4-C5 -63°; O1-C2-N10-C11 -171°; C2-N10-C11-F12 75°", "delta_e_kj_per_mol": 11.5}